# Computed heats of reaction (isolated molecules, 298.15 K, ±2 kJ/mol)

reaction,reaction enthalpy (kJ/mol),ΔG (kJ/mol),log10 K
CC(C)(C#N)CCl + C (methane) -> CC#N (acetonitrile) + CC(C)CCl,7,0,-0.1
CC(C)(C#N)CCl + O (water) -> CC(C)(CCl)C(N)=O,-75,-27,4.7
CC(C)(C#N)CCl + C (methane) -> CC(C)(C)C#N + CCl (chloromethane),11,8,-1.4
CC(C)(C#N)CCl + ClCl (chlorine) -> CC(C#N)(CCl)CCl + Cl (hydrogen chloride),-110,-108,18.9
CC(C)(C#N)CCl + ClCl (chlorine) -> CC(C)(C#N)C(Cl)Cl + Cl (hydrogen chloride),-105,-102,17.8
CC(C)(C#N)CCl + O (water) -> CC(C)(C#N)CO + Cl (hydrogen chloride),17,19,-3.3
CC(=O)Nc1cc(C(N)=O)no1 + ClCl (chlorine) -> NC(=O)c1cc(NC(=O)CCl)on1 + Cl (hydrogen chloride),-109,-103,18.1
CC(=O)Nc1cc(C(N)=O)no1 + O (water) -> CC(=O)O (acetic acid) + NC(=O)c1cc(N)on1,-1,-6,1.1
CC(=O)Nc1cc(C(N)=O)no1 + O[N+](=O)[O-] (nitric acid) -> CC(=O)Nc1onc(C(N)=O)c1[N+](=O)[O-] + O (water),-80,-72,12.6
CC(=O)Nc1cc(C(N)=O)no1 + O (water) -> CC(=O)Nc1cc(C(=O)O)no1 + N (ammonia),22,24,-4.1
CC(=O)Nc1cc(C(N)=O)no1 + ClCl (chlorine) -> CC(=O)Nc1onc(C(N)=O)c1Cl + Cl (hydrogen chloride),-84,-79,13.9
CC(=O)Nc1cc(C(N)=O)no1 + C (methane) -> CC (ethane) + NC(=O)c1cc(NC=O)on1,40,39,-6.9
OC1CCCC1Cl -> ClC1=CCCC1 + O (water),42,-7,1.2
OC1CCCC1Cl + ClCl (chlorine) -> OC1CCCC1(Cl)Cl + Cl (hydrogen chloride),-123,-119,20.9
OC1CCCC1Cl + O (water) -> OC1CCCC1O + Cl (hydrogen chloride),22,23,-3.9
OC1CCCC1Cl -> OC1C=CCC1 + Cl (hydrogen chloride),63,17,-3.0
OC1CCCC1Cl -> ClC1C=CCC1 + O (water),39,-9,1.6
OC1CCCC1Cl -> O=C1CCCC1Cl + [H][H] (hydrogen),68,30,-5.3
OC1CCCC1Cl + ClCl (chlorine) -> OC1CC(Cl)CC1Cl + Cl (hydrogen chloride),-129,-126,22.1
OC1CCCC1Cl -> OC1=CCCC1 + Cl (hydrogen chloride),48,3,-0.5